Bond dissociation enthalpies (calculated, isolated molecules, 298.15 K, ±0.02 eV)

**COC(=O)c1cnc(-c2ccccc2)cn1**

{"bond": "C-C", "radicals_formed": "COC(=O)c1cn[c]cn1 + [c]1ccccc1", "bond_dissociation_enthalpy_ev": 4.990}
{"bond": "C-H", "radicals_formed": "COC(=O)c1cnc(-c2cc[c]cc2)cn1 + [H]", "bond_dissociation_enthalpy_ev": 4.899}
{"bond": "C-H", "radicals_formed": "COC(=O)c1cnc(-c2c[c]ccc2)cn1 + [H]", "bond_dissociation_enthalpy_ev": 4.890}
{"bond": "C-H", "radicals_formed": "COC(=O)c1cnc(-c2[c]cccc2)cn1 + [H]", "bond_dissociation_enthalpy_ev": 4.836}
{"bond": "C-H", "radicals_formed": "COC(=O)c1[c]nc(-c2ccccc2)cn1 + [H]", "bond_dissociation_enthalpy_ev": 4.712}
{"bond": "C-H", "radicals_formed": "COC(=O)c1cnc(-c2ccccc2)[c]n1 + [H]", "bond_dissociation_enthalpy_ev": 4.572}
{"bond": "C-O", "radicals_formed": "C[O] + O=[C]c1cnc(-c2ccccc2)cn1", "bond_dissociation_enthalpy_ev": 4.362}
{"bond": "C-C", "radicals_formed": "CO[C]=O + [c]1cnc(-c2ccccc2)cn1", "bond_dissociation_enthalpy_ev": 4.359}
{"bond": "C-H", "radicals_formed": "[CH2]OC(=O)c1cnc(-c2ccccc2)cn1 + [H]", "bond_dissociation_enthalpy_ev": 4.303}
{"bond": "C-O", "radicals_formed": "[CH3] + [O]C(=O)c1cnc(-c2ccccc2)cn1", "bond_dissociation_enthalpy_ev": 3.827}

**COC(=O)c1cnc(Br)cn1**

{"bond": "C-H", "radicals_formed": "COC(=O)c1[c]nc(Br)cn1 + [H]", "bond_dissociation_enthalpy_ev": 4.773}
{"bond": "C-H", "radicals_formed": "COC(=O)c1cnc(Br)[c]n1 + [H]", "bond_dissociation_enthalpy_ev": 4.719}
{"bond": "C-O", "radicals_formed": "C[O] + O=[C]c1cnc(Br)cn1", "bond_dissociation_enthalpy_ev": 4.390}
{"bond": "C-C", "radicals_formed": "CO[C]=O + Brc1cn[c]cn1", "bond_dissociation_enthalpy_ev": 4.366}
{"bond": "C-H", "radicals_formed": "[CH2]OC(=O)c1cnc(Br)cn1 + [H]", "bond_dissociation_enthalpy_ev": 4.313}
{"bond": "C-O", "radicals_formed": "[CH3] + [O]C(=O)c1cnc(Br)cn1", "bond_dissociation_enthalpy_ev": 3.864}
{"bond": "C-Br", "radicals_formed": "COC(=O)c1cn[c]cn1 + [Br]", "bond_dissociation_enthalpy_ev": 3.345}

**COC(=O)c1cnc(C#N)cn1**

{"bond": "C-C", "radicals_formed": "COC(=O)c1cn[c]cn1 + [C]#N", "bond_dissociation_enthalpy_ev": 5.391}
{"bond": "C-H", "radicals_formed": "COC(=O)c1[c]nc(C#N)cn1 + [H]", "bond_dissociation_enthalpy_ev": 4.774}
{"bond": "C-H", "radicals_formed": "COC(=O)c1cnc(C#N)[c]n1 + [H]", "bond_dissociation_enthalpy_ev": 4.723}
{"bond": "C-O", "radicals_formed": "C[O] + N#Cc1cnc([C]=O)cn1", "bond_dissociation_enthalpy_ev": 4.416}
{"bond": "C-C", "radicals_formed": "CO[C]=O + N#Cc1cn[c]cn1", "bond_dissociation_enthalpy_ev": 4.328}
{"bond": "C-H", "radicals_formed": "[CH2]OC(=O)c1cnc(C#N)cn1 + [H]", "bond_dissociation_enthalpy_ev": 4.319}
{"bond": "C-O", "radicals_formed": "[CH3] + N#Cc1cnc(C([O])=O)cn1", "bond_dissociation_enthalpy_ev": 3.903}

**COC(=O)c1cnc(C(C)=O)cn1**

{"bond": "C-H", "radicals_formed": "COC(=O)c1[c]nc(C(C)=O)cn1 + [H]", "bond_dissociation_enthalpy_ev": 4.747}
{"bond": "C-H", "radicals_formed": "COC(=O)c1cnc(C(C)=O)[c]n1 + [H]", "bond_dissociation_enthalpy_ev": 4.738}
{"bond": "C-O", "radicals_formed": "C[O] + CC(=O)c1cnc([C]=O)cn1", "bond_dissociation_enthalpy_ev": 4.393}
{"bond": "C-C", "radicals_formed": "CO[C]=O + CC(=O)c1cn[c]cn1", "bond_dissociation_enthalpy_ev": 4.318}
{"bond": "C-H", "radicals_formed": "[CH2]OC(=O)c1cnc(C(C)=O)cn1 + [H]", "bond_dissociation_enthalpy_ev": 4.311}
{"bond": "C-H", "radicals_formed": "[CH2]C(=O)c1cnc(C(=O)OC)cn1 + [H]", "bond_dissociation_enthalpy_ev": 4.141}
{"bond": "C-C", "radicals_formed": "COC(=O)c1cn[c]cn1 + C[C]=O", "bond_dissociation_enthalpy_ev": 4.036}
{"bond": "C-C", "radicals_formed": "COC(=O)c1cnc([C]=O)cn1 + [CH3]", "bond_dissociation_enthalpy_ev": 3.865}
{"bond": "C-O", "radicals_formed": "[CH3] + CC(=O)c1cnc(C([O])=O)cn1", "bond_dissociation_enthalpy_ev": 3.865}

**COC(=O)c1cnc(C(C)C)cn1**

{"bond": "C-H", "radicals_formed": "COC(=O)c1[c]nc(C(C)C)cn1 + [H]", "bond_dissociation_enthalpy_ev": 4.707}
{"bond": "C-H", "radicals_formed": "COC(=O)c1cnc(C(C)C)[c]n1 + [H]", "bond_dissociation_enthalpy_ev": 4.643}
{"bond": "C-H", "radicals_formed": "[CH2]C(C)c1cnc(C(=O)OC)cn1 + [H]", "bond_dissociation_enthalpy_ev": 4.445}
{"bond": "C-O", "radicals_formed": "C[O] + CC(C)c1cnc([C]=O)cn1", "bond_dissociation_enthalpy_ev": 4.362}
{"bond": "C-C", "radicals_formed": "CO[C]=O + CC(C)c1cn[c]cn1", "bond_dissociation_enthalpy_ev": 4.345}
{"bond": "C-C", "radicals_formed": "COC(=O)c1cn[c]cn1 + C[CH]C", "bond_dissociation_enthalpy_ev": 4.304}
{"bond": "C-H", "radicals_formed": "[CH2]OC(=O)c1cnc(C(C)C)cn1 + [H]", "bond_dissociation_enthalpy_ev": 4.303}
{"bond": "C-O", "radicals_formed": "[CH3] + CC(C)c1cnc(C([O])=O)cn1", "bond_dissociation_enthalpy_ev": 3.825}
{"bond": "C-H", "radicals_formed": "COC(=O)c1cnc([C](C)C)cn1 + [H]", "bond_dissociation_enthalpy_ev": 3.699}
{"bond": "C-C", "radicals_formed": "C[CH]c1cnc(C(=O)OC)cn1 + [CH3]", "bond_dissociation_enthalpy_ev": 3.289}

**COC(=O)c1cnc(C(F)(F)F)cn1**

{"bond": "C-F", "radicals_formed": "COC(=O)c1cnc([C](F)F)cn1 + [F]", "bond_dissociation_enthalpy_ev": 5.050}
{"bond": "C-H", "radicals_formed": "COC(=O)c1[c]nc(C(F)(F)F)cn1 + [H]", "bond_dissociation_enthalpy_ev": 4.745}
{"bond": "C-H", "radicals_formed": "COC(=O)c1cnc(C(F)(F)F)[c]n1 + [H]", "bond_dissociation_enthalpy_ev": 4.692}
{"bond": "C-C", "radicals_formed": "COC(=O)c1cn[c]cn1 + F[C](F)F", "bond_dissociation_enthalpy_ev": 4.421}
{"bond": "C-O", "radicals_formed": "C[O] + O=[C]c1cnc(C(F)(F)F)cn1", "bond_dissociation_enthalpy_ev": 4.407}
{"bond": "C-H", "radicals_formed": "[CH2]OC(=O)c1cnc(C(F)(F)F)cn1 + [H]", "bond_dissociation_enthalpy_ev": 4.288}
{"bond": "C-C", "radicals_formed": "CO[C]=O + FC(F)(F)c1cn[c]cn1", "bond_dissociation_enthalpy_ev": 4.286}
{"bond": "C-O", "radicals_formed": "[CH3] + [O]C(=O)c1cnc(C(F)(F)F)cn1", "bond_dissociation_enthalpy_ev": 3.859}